Bond strengths of ClCc1cc[nH]n1 (computed, isolated molecules, 298.15 K, ±1.8 kJ/mol)

bond: radicals formed | bond dissociation enthalpy (kJ/mol)
- C-Cl: chlorine atom, [Cl] + [CH2]c1cc[nH]n1 | 307.9
- C-C: [CH2]Cl + [c]1cc[nH]n1 | 445.4
- C-H: Cl[CH]c1cc[nH]n1 + hydrogen atom, [H] | 371.4
- C-H: ClCc1[c]c[nH]n1 + hydrogen atom, [H] | 506.7
- C-H: ClCc1c[c][nH]n1 + hydrogen atom, [H] | 500.6
- N-H: ClCC1=N[N]C=C1 + hydrogen atom, [H] | 453.9